Calculated conformers (isolated molecules, atoms numbered as in the SMILES, hydrogens last, from a machine-learned potential, ±0.004 eV)

C=CCNc1cccc(C=O)c1:

conformer	shape	relative energy (eV)
1	C1-C2-C3-N4 119°; C2-C3-N4-C5 -179°; C3-N4-C5-C6 165°; C8-C9-C10-O11 -180°	0.000
2	C1-C2-C3-N4 -2°; C2-C3-N4-C5 -69°; C3-N4-C5-C6 -15°; C8-C9-C10-O11 179°	0.009
3	C1-C2-C3-N4 -2°; C2-C3-N4-C5 -88°; C3-N4-C5-C6 -160°; C8-C9-C10-O11 1°	0.022
4	C1-C2-C3-N4 128°; C2-C3-N4-C5 -83°; C3-N4-C5-C6 -168°; C8-C9-C10-O11 179°	0.023
5	C1-C2-C3-N4 -2°; C2-C3-N4-C5 -88°; C3-N4-C5-C6 20°; C8-C9-C10-O11 -1°	0.027

C=CCNc1cccc(CC)c1:

conformer	shape	relative energy (eV)
1	C1-C2-C3-N4 -2°; C2-C3-N4-C5 -89°; C3-N4-C5-C6 -160°; C8-C9-C10-C11 -90°	0.000
2	C1-C2-C3-N4 2°; C2-C3-N4-C5 89°; C3-N4-C5-C6 -22°; C8-C9-C10-C11 -87°	0.007
3	C1-C2-C3-N4 -121°; C2-C3-N4-C5 178°; C3-N4-C5-C6 17°; C8-C9-C10-C11 79°	0.008
4	C1-C2-C3-N4 -121°; C2-C3-N4-C5 177°; C3-N4-C5-C6 19°; C8-C9-C10-C11 -88°	0.008
5	C1-C2-C3-N4 -2°; C2-C3-N4-C5 -90°; C3-N4-C5-C6 21°; C8-C9-C10-C11 -91°	0.009